**Calculated conformers (isolated molecules, atoms numbered as in the SMILES, hydrogens last, machine-learned potential, ±0.004 eV)**

COOC[C@@H](C)O:

conformer,shape,relative energy (eV)
1,C1-O2-O3-C4 -123°; O2-O3-C4-C5 -69°; O3-C4-C5-C6 -173°; C4-C5-O7-H17 50°,0.000
2,C1-O2-O3-C4 179°; O2-O3-C4-C5 73°; O3-C4-C5-C6 168°; C4-C5-O7-H17 44°; hydrogen bond O7-H···O2 2.02 Å,0.017
3,C1-O2-O3-C4 138°; O2-O3-C4-C5 -75°; O3-C4-C5-C6 -175°; C4-C5-O7-H17 43°,0.017
4,C1-O2-O3-C4 -111°; O2-O3-C4-C5 171°; O3-C4-C5-C6 178°; C4-C5-O7-H17 54°,0.041
5,C1-O2-O3-C4 -110°; O2-O3-C4-C5 -65°; O3-C4-C5-C6 -46°; C4-C5-O7-H17 -51°; hydrogen bond O7-H···O2 2.08 Å,0.042

COOC[C@@H](O)CBr:

conformer,shape,relative energy (eV)
1,C1-O2-O3-C4 116°; O2-O3-C4-C5 66°; O3-C4-C5-O6 -77°; C4-C5-O6-H15 43°; C4-C5-C7-Br8 65°; hydrogen bond O6-H···O2 2.00 Å,0.000
2,C1-O2-O3-C4 -122°; O2-O3-C4-C5 -66°; O3-C4-C5-O6 180°; C4-C5-O6-H15 76°; C4-C5-C7-Br8 -66°,0.015
3,C1-O2-O3-C4 116°; O2-O3-C4-C5 70°; O3-C4-C5-O6 50°; C4-C5-O6-H15 -42°; C4-C5-C7-Br8 66°; hydrogen bond O6-H···O3 2.21 Å,0.023
4,C1-O2-O3-C4 -107°; O2-O3-C4-C5 -68°; O3-C4-C5-O6 75°; C4-C5-O6-H15 -41°; C4-C5-C7-Br8 70°; hydrogen bond O6-H···O2 1.98 Å,0.029
5,C1-O2-O3-C4 107°; O2-O3-C4-C5 177°; O3-C4-C5-O6 -62°; C4-C5-O6-H15 43°; C4-C5-C7-Br8 63°,0.054

COOC[C@@H](O)CC#N:

conformer,shape,relative energy (eV)
1,C1-O2-O3-C4 118°; O2-O3-C4-C5 65°; O3-C4-C5-O6 -77°; C4-C5-O6-H16 43°; C4-C5-C7-C8 61°; hydrogen bond O6-H···O2 2.00 Å,0.000
2,C1-O2-O3-C4 -104°; O2-O3-C4-C5 -78°; O3-C4-C5-O6 -52°; C4-C5-O6-H16 43°; C4-C5-C7-C8 56°; hydrogen bond O6-H···O3 2.28 Å,0.002
3,C1-O2-O3-C4 -105°; O2-O3-C4-C5 -69°; O3-C4-C5-O6 74°; C4-C5-O6-H16 -40°; C4-C5-C7-C8 -52°; hydrogen bond O6-H···O2 1.99 Å,0.040
4,C1-O2-O3-C4 -123°; O2-O3-C4-C5 -67°; O3-C4-C5-O6 -173°; C4-C5-O6-H16 -173°; C4-C5-C7-C8 -177°,0.041
5,C1-O2-O3-C4 -116°; O2-O3-C4-C5 -172°; O3-C4-C5-O6 62°; C4-C5-O6-H16 -47°; C4-C5-C7-C8 64°,0.064

COOC[C@@H](O)CO:

conformer,shape,relative energy (eV)
1,C1-O2-O3-C4 121°; O2-O3-C4-C5 67°; O3-C4-C5-O6 51°; C4-C5-O6-H15 -42°; C4-C5-C7-O8 -62°; hydrogen bond O6-H···O3 2.25 Å,0.000
2,C1-O2-O3-C4 -110°; O2-O3-C4-C5 179°; O3-C4-C5-O6 -73°; C4-C5-O6-H15 92°; C4-C5-C7-O8 -77°; hydrogen bond O6-H···O8 2.16 Å; hydrogen bond O8-H···O3 2.05 Å,0.053
3,C1-O2-O3-C4 -118°; O2-O3-C4-C5 -169°; O3-C4-C5-O6 60°; C4-C5-O6-H15 -42°; C4-C5-C7-O8 -62°; hydrogen bond O6-H···O3 2.25 Å,0.062
4,C1-O2-O3-C4 -139°; O2-O3-C4-C5 75°; O3-C4-C5-O6 57°; C4-C5-O6-H15 -46°; C4-C5-C7-O8 -178°,0.064
5,C1-O2-O3-C4 109°; O2-O3-C4-C5 71°; O3-C4-C5-O6 -83°; C4-C5-O6-H15 81°; C4-C5-C7-O8 -77°; hydrogen bond O6-H···O8 2.26 Å; hydrogen bond O8-H···O3 2.15 Å,0.065

COP(=O)(C[C@@H](C)O)OC:

conformer,shape,relative energy (eV)
1,C1-O2-P3-O4 46°; O2-P3-C5-C6 -87°; P3-C5-C6-C7 176°; C5-C6-O8-H20 55°; O2-P3-O9-C10 162°; hydrogen bond O8-H···O4 1.98 Å,0.000
2,C1-O2-P3-O4 176°; O2-P3-C5-C6 -78°; P3-C5-C6-C7 175°; C5-C6-O8-H20 53°; O2-P3-O9-C10 80°; hydrogen bond O8-H···O4 2.00 Å,0.096
3,C1-O2-P3-O4 49°; O2-P3-C5-C6 48°; P3-C5-C6-C7 168°; C5-C6-O8-H20 53°; O2-P3-O9-C10 159°,0.106

COP(=O)(C[C@@H](O)CC(C)(C)C)OC:

conformer,shape,relative energy (eV)
1,C1-O2-P3-O4 22°; O2-P3-C5-C6 83°; P3-C5-C6-O7 66°; C5-C6-O7-H21 -52°; C5-C6-C8-C9 179°; hydrogen bond O7-H···O4 1.97 Å,0.000
2,C1-O2-P3-O4 48°; O2-P3-C5-C6 -97°; P3-C5-C6-O7 -64°; C5-C6-O7-H21 60°; C5-C6-C8-C9 86°; hydrogen bond O7-H···O4 2.01 Å,0.074
3,C1-O2-P3-O4 24°; O2-P3-C5-C6 81°; P3-C5-C6-O7 66°; C5-C6-O7-H21 -51°; C5-C6-C8-C9 68°; hydrogen bond O7-H···O4 1.97 Å,0.094
4,C1-O2-P3-O4 -38°; O2-P3-C5-C6 -167°; P3-C5-C6-O7 161°; C5-C6-O7-H21 180°; C5-C6-C8-C9 152°,0.154
5,C1-O2-P3-O4 41°; O2-P3-C5-C6 158°; P3-C5-C6-O7 -65°; C5-C6-O7-H21 59°; C5-C6-C8-C9 86°; hydrogen bond O7-H···O4 1.98 Å,0.176